# Conformers (calculated, isolated molecules, atoms numbered as in the SMILES, hydrogens last, from a machine-learned potential, ±0.004 eV)

## C=C[C@H](Cl)OC(=O)CC(C)(C)C

conformer,shape,ΔE (eV)
1,C1-C2-C3-Cl4 -116°; C2-C3-O5-C6 -157°; C3-O5-C6-O7 3°; O5-C6-C8-C9 98°; C6-C8-C9-C10 62°,0.000
2,C1-C2-C3-Cl4 125°; C2-C3-O5-C6 -151°; C3-O5-C6-O7 2°; O5-C6-C8-C9 -94°; C6-C8-C9-C10 180°,0.021
3,C1-C2-C3-Cl4 -117°; C2-C3-O5-C6 -154°; C3-O5-C6-O7 1°; O5-C6-C8-C9 -100°; C6-C8-C9-C10 176°,0.022
4,C1-C2-C3-Cl4 124°; C2-C3-O5-C6 -156°; C3-O5-C6-O7 3°; O5-C6-C8-C9 175°; C6-C8-C9-C10 -60°,0.036
5,C1-C2-C3-Cl4 -124°; C2-C3-O5-C6 -100°; C3-O5-C6-O7 -2°; O5-C6-C8-C9 -100°; C6-C8-C9-C10 56°,0.053

## C=C[C@H](Cl)OC(=O)CCC(=O)O

conformer,shape,ΔE (eV)
1,C1-C2-C3-Cl4 -117°; C2-C3-O5-C6 -154°; C3-O5-C6-O7 2°; O5-C6-C8-C9 -162°; C6-C8-C9-C10 66°,0.000
2,C1-C2-C3-Cl4 -8°; C2-C3-O5-C6 -153°; C3-O5-C6-O7 2°; O5-C6-C8-C9 -161°; C6-C8-C9-C10 66°,0.026
3,C1-C2-C3-Cl4 -118°; C2-C3-O5-C6 -154°; C3-O5-C6-O7 -2°; O5-C6-C8-C9 -27°; C6-C8-C9-C10 -59°,0.053
4,C1-C2-C3-Cl4 -114°; C2-C3-O5-C6 -155°; C3-O5-C6-O7 4°; O5-C6-C8-C9 -172°; C6-C8-C9-C10 62°,0.074
5,C1-C2-C3-Cl4 -7°; C2-C3-O5-C6 -153°; C3-O5-C6-O7 4°; O5-C6-C8-C9 -179°; C6-C8-C9-C10 180°,0.078